A distorted molecule: calculated positions (Å) and forces (eV/Å, ±0.009); atoms in the order of the SMILES, hydrogens last

NCC(=O)/C=C(\O)CC(=O)O:

Energy above the relaxed shape: 4.347 eV

20
positions, forces
N -3.325 2.044 -1.431 1.442 1.571 5.838
C -1.862 1.896 -1.072 -1.426 0.157 2.495
C -1.441 0.661 -0.234 13.198 14.014 -8.105
O -2.172 -0.003 0.131 -15.457 -14.753 7.756
C -0.034 0.569 0.104 3.957 1.309 -0.381
C 0.562 -0.478 0.687 -7.588 -2.890 0.437
O -0.205 -1.658 1.052 -3.247 3.335 -1.976
C 1.798 -0.757 1.149 9.496 1.209 -0.513
C 2.552 -1.750 0.268 1.147 -3.235 -3.112
O 2.175 -2.167 -0.821 -0.262 1.208 1.638
O 3.810 -2.260 0.679 -1.344 1.228 1.106
H -3.666 1.187 -1.702 -0.536 -2.656 -1.581
H -3.688 1.923 -0.375 0.180 0.996 -2.753
H -1.311 1.967 -1.907 2.146 0.182 -3.043
H -1.476 2.676 -0.376 -0.817 0.232 -0.699
H 0.747 1.339 -0.167 -1.430 -0.456 0.145
H -1.236 -1.356 0.737 3.608 -1.289 1.307
H 2.527 0.141 0.968 -1.242 -0.971 0.471
H 2.074 -1.057 2.139 -1.036 -0.050 0.921
H 4.086 -2.999 0.099 -0.787 0.859 0.049